Dissociation curves, calculated (gas phase, molecules kept rigid in the shapes that they have in contact, zero with the same shapes far apart, from a machine-learned potential, ±0.1 kcal/mol)

**[Br-] (bromide) and c1ccoc1 (furan), Br···H**

distance (Å): energy (kcal/mol)
2.17: -5.1
2.37: -7.2
2.57: -7.7
2.77: -7.4
2.97: -6.8
3.27: -5.7
3.57: -4.7
4.07: -3.3
4.57: -2.4
5.57: -1.3
6.57: -0.8
8.57: -0.4

**C/[N+]([O-])=C/CN and C#C (acetylene), O···H**

1.68: -3.1
1.88: -6.1
2.08: -6.8
2.28: -6.4
2.48: -5.7
2.78: -4.4
3.08: -3.3
3.58: -2.1
4.08: -1.3
5.08: -0.5
6.08: -0.2
8.08: -0.1

**CP(C)/C=C/N and c1ccsc1 (thiophene), N···S**

3.24: -2.4
3.44: -4.0
3.64: -4.4
3.84: -4.2
4.04: -3.7
4.34: -2.9
4.64: -2.2
5.14: -1.4
5.64: -0.9
6.64: -0.4
7.64: -0.2
9.64: -0.1

**C[O-] (methoxide) and Cc1ccccc1 (toluene), O···H**

1.54: -11.0
1.74: -15.3
1.94: -16.3
2.14: -15.8
2.34: -14.5
2.64: -12.3
2.94: -10.1
3.44: -7.1
3.94: -5.0
4.94: -2.7
5.94: -1.5
7.94: -0.6

**Brc1cnc[nH]1 and CNC(C)=O (N-methylacetamide), H···O**

1.40: -4.4
1.60: -10.4
1.80: -11.6
2.00: -11.0
2.20: -9.6
2.50: -7.5
2.80: -5.8
3.30: -3.8
3.80: -2.6
4.80: -1.3
5.80: -0.8
7.80: -0.4

**C[S@@](=O)C1=CC1 and C=C (ethylene), S···C**

3.79: -1.7
3.99: -2.9
4.19: -3.2
4.39: -3.0
4.59: -2.7
4.89: -2.1
5.19: -1.6
5.69: -1.0
6.19: -0.6
7.19: -0.3
8.19: -0.1
10.19: 0.0